## Bonds broken and formed (computed, isolated molecules, 298.15 K, bond dissociation enthalpies in kcal/mol, ±0.6 kcal/mol)

COC(Cc1ccccc1)=NCBr + methane (C) -> ethane (CC) + OC(Cc1ccccc1)=NCBr: ΔH -7.2 kcal/mol
  broken: C-O in COC(Cc1ccccc1)=NCBr 73.6, C-H in methane (C) 104.7
  formed: C-C in ethane (CC) 90.0, O-H in OC(Cc1ccccc1)=NCBr 95.5

COC(Cc1ccco1)=NCc1ccccc1 + hydrogen ([H][H]) -> COC=NCc1ccccc1 + 2-methylfuran (Cc1ccco1): ΔH -6.5 kcal/mol
  broken: C-C in COC(Cc1ccco1)=NCc1ccccc1 79.0, H-H in hydrogen ([H][H]) 104.1
  formed: C-H in COC=NCc1ccccc1 102.6, C-H in 2-methylfuran (Cc1ccco1) 87.0

COCCC(=NCc1ccc(C)cc1)OC + hydrogen chloride (Cl) -> Cc1ccc(CCl)cc1 + COCCC(=N)OC: ΔH 0.4 kcal/mol
  broken: C-N in COCCC(=NCc1ccc(C)cc1)OC 68.0, Cl-H in hydrogen chloride (Cl) 103.0
  formed: C-Cl in Cc1ccc(CCl)cc1 71.6, N-H in COCCC(=N)OC 99.0